## Binding of pairs of molecules, calculated (gas phase, best geometry found, against the relaxed molecules far apart, ±0.1 kcal/mol)

pair: interaction energy (kcal/mol); closest contact
C[S@@](=O)CCN with Clc1ccccc1 (chlorobenzene): -5.2; O···H 2.37 Å